## Calculated torsional profiles (isolated molecules, the rest relaxed at each angle, atoms numbered as in the SMILES, hydrogens last, machine-learned potential, ±0.4 kJ/mol)

### Cc1ccc(-c2ccc([N+](=O)[O-])o2)cc1

C4-C5-C6-C7 angle (degrees): torsional energy (kJ/mol)
- -165: 0
- -150: 2
- -135: 6
- -120: 11
- -105: 16
- -90: 19
- -75: 17
- -60: 12
- -45: 6
- -30: 2
- -15: 1
- 0: 0
- 15: 1
- 30: 2
- 45: 6
- 60: 12
- 75: 17
- 90: 19
- 105: 16
- 120: 11
- 135: 6
- 150: 2
- 165: 0
- 180: 0

### CO[C@@H]1C(=O)NC(=O)[C@@H]1C=O

C1-O2-C3-C4 angle (degrees): torsional energy (kJ/mol)
- -165: 6
- -150: 7
- -135: 6
- -120: 6
- -105: 5
- -90: 1
- -75: 0
- -60: 3
- -45: 8
- -30: 14
- -15: 20
- 0: 22
- 15: 21
- 30: 17
- 45: 15
- 60: 15
- 75: 21
- 90: 30
- 105: 36
- 120: 39
- 135: 37
- 150: 32
- 165: 27
- 180: 20

### CC(O)=S

C1-C2-O3-H8 angle (degrees): torsional energy (kJ/mol)
- -165: 3
- -150: 12
- -135: 26
- -120: 41
- -105: 53
- -90: 59
- -75: 56
- -60: 49
- -45: 40
- -30: 32
- -15: 27
- 0: 25
- 15: 27
- 30: 32
- 45: 40
- 60: 49
- 75: 56
- 90: 59
- 105: 53
- 120: 41
- 135: 26
- 150: 12
- 165: 3
- 180: 0

### BCCCl

B1-C2-C3-Cl4 angle (degrees): torsional energy (kJ/mol)
- -165: 1
- -150: 4
- -135: 8
- -120: 13
- -105: 10
- -90: 5
- -75: 1
- -60: 1
- -45: 4
- -30: 10
- -15: 15
- 0: 18
- 15: 15
- 30: 10
- 45: 4
- 60: 1
- 75: 1
- 90: 5
- 105: 10
- 120: 13
- 135: 8
- 150: 4
- 165: 1
- 180: 0

### O=[N+]([O-])c1ccc(-c2ccncn2)cc1

C6-C7-C8-C9 angle (degrees): torsional energy (kJ/mol)
- -165: 0
- -150: 0
- -135: 3
- -120: 9
- -105: 14
- -90: 17
- -75: 14
- -60: 9
- -45: 3
- -30: 0
- -15: 0
- 0: 1
- 15: 0
- 30: 0
- 45: 3
- 60: 9
- 75: 14
- 90: 17
- 105: 14
- 120: 9
- 135: 3
- 150: 0
- 165: 0
- 180: 1